A distorted molecule, computed positions (Å) and forces (eV/Å, ±0.009). Atoms in the order of the SMILES, hydrogens last

# O=C(OCCCO)OCC1CC1

Energy above the relaxed shape: 0.366 eV

O1: at (1.170, 0.063, 0.205); force (-0.012, 0.014, -0.007)
C2: at (0.026, 0.006, -0.163); force (0.000, -0.007, -0.011)
O3: at (-0.421, 0.355, -1.375); force (-0.001, -0.011, 0.042)
C4: at (0.568, 0.955, -2.238); force (-0.036, 0.014, -0.151)
C5: at (0.694, 2.442, -1.978); force (-2.077, -0.959, -5.610)
C6: at (-0.608, 3.205, -2.174); force (-0.026, -0.004, -0.151)
O7: at (-1.552, 2.980, -1.142); force (0.021, 0.002, 0.019)
O8: at (-1.022, -0.400, 0.544); force (0.007, -0.001, 0.004)
C9: at (-0.730, -0.894, 1.870); force (-0.035, 0.004, 0.006)
C10: at (-0.553, -2.376, 1.867); force (-0.023, 0.000, -0.005)
C11: at (0.789, -2.956, 1.523); force (0.024, -0.010, -0.011)
C12: at (0.303, -2.982, 2.944); force (-0.023, -0.020, -0.030)
H13: at (0.192, 0.766, -3.242); force (0.004, -0.018, 0.013)
H14: at (1.515, 0.443, -2.098); force (0.011, -0.011, 0.005)
H15: at (1.026, 2.589, -1.090); force (2.188, 0.987, 5.896)
H16: at (1.441, 2.830, -2.676); force (-0.046, -0.015, -0.077)
H17: at (-1.036, 2.957, -3.152); force (-0.011, 0.027, 0.021)
H18: at (-0.410, 4.275, -2.164); force (-0.005, -0.008, 0.007)
H19: at (-1.721, 2.036, -1.103); force (-0.011, -0.015, 0.001)
H20: at (-1.592, -0.596, 2.462); force (0.013, -0.008, -0.007)
H21: at (0.162, -0.395, 2.245); force (0.013, 0.008, 0.001)
H22: at (-1.424, -2.939, 1.561); force (0.014, 0.004, 0.005)
H23: at (0.804, -3.888, 0.979); force (0.002, 0.018, 0.013)
H24: at (1.574, -2.260, 1.273); force (-0.008, -0.010, 0.001)
H25: at (-0.009, -3.926, 3.362); force (-0.001, -0.001, 0.003)
H26: at (0.772, -2.307, 3.643); force (0.018, 0.016, 0.022)